Geometry and vibrations, calculated (gas phase, Å, at the energy minimum):

CO[C@@]1(C)CN[C@@H]2[C@@H](C)[C@](OCn3ccnc3)(OC(F)(F)F)C[C@H]21, C15H22F3N3O3

46
C15H22F3N3O3
C -1.0008 -1.6972 2.6231
O -1.6987 -0.5266 2.2329
C -2.3444 -0.5801 0.9605
C -3.0863 -1.8861 0.7375
C -3.3101 0.6408 0.9325
N -2.6988 1.6760 0.0558
C -1.2985 1.3046 -0.0157
C -0.4336 1.7042 -1.1978
C 0.0589 3.1390 -1.1938
C 0.6700 0.6005 -1.1296
O 1.8259 1.1850 -0.5973
C 3.0131 0.4293 -0.5544
N 3.0160 -0.6004 0.4544
C 2.9462 -1.9592 0.2474
C 2.8252 -2.5158 1.4884
N 2.8072 -1.5350 2.4571
C 2.9230 -0.4068 1.8003
O 0.9713 -0.0129 -2.4126
C 1.2847 0.7204 -3.4930
F 0.2412 1.3660 -4.0167
F 2.2306 1.6355 -3.2640
F 1.7439 -0.1146 -4.4161
C 0.0922 -0.5631 -0.2703
C -1.3745 -0.1951 -0.1587
H -0.3428 -1.4099 3.4382
H -0.3886 -2.1073 1.8180
H -1.6880 -2.4709 2.9708
H -3.8058 -2.0575 1.5386
H -2.4093 -2.7377 0.6916
H -3.6277 -1.8354 -0.2059
H -4.2856 0.3584 0.5382
H -3.4341 0.9804 1.9619
H -2.8309 2.5946 0.4555
H -0.7543 1.5339 0.9141
H -1.0253 1.5150 -2.0930
H 0.7188 3.3506 -2.0325
H -0.8002 3.8061 -1.2650
H 0.5971 3.3630 -0.2750
H 3.7870 1.1577 -0.3301
H 3.2208 -0.0463 -1.5102
H 2.9911 -2.3827 -0.7399
H 2.7604 -3.5584 1.7443
H 2.9350 0.5790 2.2338
H 0.3028 -1.5266 -0.7256
H 0.5569 -0.5185 0.7114
H -1.8810 -0.3958 -1.1091

Harmonic vibrations (cm^-1): 17, 25, 31, 42, 62, 85, 98, 103, 113, 139, 149, 189, 201, 217, 225, 228, 238, 255, 273, 295, 315, 339, 342, 363, 371, 386, 425, 429, 478, 496, 522, 557, 583, 594, 616, 628, 636, 642, 670, 672, 715, 746, 748, 769, 796, 831, 836, 862, 876, 895, 910, 913, 931, 957, 975, 989, 1014, 1028, 1043, 1065, 1071, 1092, 1094, 1100, 1112, 1118, 1133, 1136, 1146, 1175, 1181, 1191, 1192, 1200, 1207, 1220, 1238, 1253, 1256, 1261, 1273, 1282, 1285, 1289, 1316, 1322, 1327, 1348, 1358, 1390, 1396, 1408, 1413, 1418, 1424, 1436, 1437, 1449, 1476, 1483, 1495, 1500, 1503, 1506, 1507, 1511, 1514, 1527, 1541, 1546, 2949, 3020, 3022, 3040, 3044, 3047, 3084, 3090, 3090, 3093, 3094, 3120, 3121, 3126, 3138, 3143, 3150, 3157, 3253, 3257, 3278, 3542
Zero-point energy: 237.1 kcal/mol
Entropy at 298.15 K (vibrations below 60 cm^-1 counted as 60): 650.8 J/(mol K)
Rotational constants (GHz): 0.287, 0.223, 0.153

CO[C@@]1(C)CN[C@@H]2[C@H](C)[C@](OCn3ccnc3)(OC(F)(F)F)C[C@@H]21, C15H22F3N3O3

46
C15H22F3N3O3
C -0.4020 -3.0140 -1.7267
O 0.8680 -2.8752 -1.1287
C 0.8845 -2.1456 0.0880
C 0.0585 -2.8480 1.1556
C 2.3598 -2.0644 0.5172
N 2.4933 -0.8723 1.3464
C 1.6544 0.1244 0.6749
C 0.9419 1.1434 1.5927
C 0.7432 0.6774 3.0292
C -0.3892 1.3290 0.8486
O -0.1180 2.2268 -0.1935
C -1.0977 2.3914 -1.1950
N -0.8435 1.5493 -2.3381
C -1.6941 0.6220 -2.8973
C -1.0112 0.0851 -3.9517
N 0.2377 0.6541 -4.0574
C 0.2982 1.5270 -3.0811
O -1.4876 1.8134 1.6507
C -1.5190 3.0971 2.0454
F -2.3585 3.1868 3.0669
F -0.3363 3.5709 2.4336
F -1.9705 3.9159 1.0868
C -0.7745 -0.0751 0.4029
C 0.5436 -0.6477 -0.1141
H -0.2393 -3.4808 -2.6942
H -1.0661 -3.6500 -1.1365
H -0.8795 -2.0431 -1.8854
H 0.3690 -3.8906 1.2134
H -1.0105 -2.8148 0.9509
H 0.2196 -2.3882 2.1318
H 2.6958 -2.9535 1.0477
H 2.9611 -1.9507 -0.3865
H 2.1122 -1.0756 2.2609
H 2.2814 0.6654 -0.0336
H 1.4762 2.0905 1.5984
H 0.2063 1.4249 3.6069
H 0.1788 -0.2537 3.0915
H 1.7096 0.5259 3.5077
H -2.0983 2.1744 -0.8263
H -1.0396 3.4363 -1.4871
H -2.6815 0.4502 -2.5073
H -1.3426 -0.6729 -4.6392
H 1.1390 2.1581 -2.8476
H -1.5810 -0.0791 -0.3270
H -1.1337 -0.6002 1.2868
H 0.6423 -0.4441 -1.1808

Harmonic vibrations (cm^-1): 25, 44, 49, 56, 77, 86, 89, 105, 122, 156, 169, 186, 188, 214, 226, 241, 275, 289, 314, 319, 324, 338, 352, 356, 369, 394, 420, 446, 484, 514, 516, 555, 575, 592, 626, 631, 648, 668, 674, 722, 726, 737, 754, 773, 786, 833, 838, 852, 875, 877, 910, 913, 917, 932, 970, 988, 1012, 1036, 1043, 1056, 1061, 1070, 1088, 1094, 1104, 1105, 1120, 1132, 1139, 1154, 1175, 1187, 1194, 1203, 1214, 1226, 1250, 1257, 1259, 1264, 1272, 1286, 1293, 1302, 1311, 1324, 1330, 1347, 1359, 1363, 1376, 1380, 1396, 1405, 1408, 1421, 1446, 1476, 1479, 1489, 1500, 1500, 1505, 1507, 1510, 1517, 1520, 1527, 1541, 1546, 3008, 3037, 3047, 3052, 3060, 3070, 3078, 3084, 3086, 3105, 3111, 3117, 3122, 3124, 3133, 3136, 3143, 3145, 3254, 3255, 3274, 3536
Zero-point energy: 237.6 kcal/mol
Entropy at 298.15 K (vibrations below 60 cm^-1 counted as 60): 642.8 J/(mol K)
Rotational constants (GHz): 0.321, 0.210, 0.151